Reaction enthalpies from bond strengths (calculated, isolated molecules, 298.15 K, bond dissociation enthalpies in kJ/mol, ±1.9 kJ/mol)

COCOCC=O + C → CCOCOCC=O + [H][H]: ΔH 38.4 kJ/mol
  broken: C-H in COCOCC=O 407.0, C-H in C 438.0
  formed: C-C in CCOCOCC=O 371.2, H-H in [H][H] 435.4